## Conformers of O=CCCCC(F)(F)F, computed (gas phase, atoms numbered as in the SMILES, hydrogens last, ±0.4 kJ/mol)

conformer  shape                                                                    ΔE (kJ/mol)
1          O1-C2-C3-C4 3°; C2-C3-C4-C5 69°; C3-C4-C5-C6 177°; C4-C5-C6-F7 60°       0.0
2          O1-C2-C3-C4 6°; C2-C3-C4-C5 63°; C3-C4-C5-C6 62°; C4-C5-C6-F7 170°       0.6
3          O1-C2-C3-C4 1°; C2-C3-C4-C5 -180°; C3-C4-C5-C6 -180°; C4-C5-C6-F7 -180°  2.0
4          O1-C2-C3-C4 1°; C2-C3-C4-C5 -170°; C3-C4-C5-C6 -65°; C4-C5-C6-F7 -171°   3.3
5          O1-C2-C3-C4 114°; C2-C3-C4-C5 -68°; C3-C4-C5-C6 180°; C4-C5-C6-F7 59°    5.0